# Heats of reaction, calculated (isolated molecules, 298.15 K, ±0.7 kcal/mol)

{"reaction": "N#CCC=Cc1cccc(F)c1 + hydrogen bromide, Br ⇌ N#CCCC(Br)c1cccc(F)c1", "type": "addition of hydrogen bromide to the C=C bond", "reaction_enthalpy_kcal_per_mol": -15.5}